Conformers, calculated (gas phase, atoms numbered as in the SMILES, hydrogens last, machine-learned potential, ±0.004 eV):

C[C@H]1C[C@H]2[C@H](O)S[C@H]2C[C@H]([Si](C)(C)C)C1

conformer	shape	ΔE (eV)
1	C4-C5-O6-H24 -62°; C9-C10-Si11-C12 39°	0.000
2	C4-C5-O6-H24 -61°; C9-C10-Si11-C12 -178°	0.026
3	C4-C5-O6-H24 -60°; C9-C10-Si11-C12 -61°	0.028
4	C4-C5-O6-H24 -164°; C9-C10-Si11-C12 -174°	0.076
5	C4-C5-O6-H24 174°; C9-C10-Si11-C12 61°	0.094

C[C@H]1C[C@H]2[C@@H](C[C@H]([Si](C)(C)C)C1)S[C@H]2O

conformer	shape	ΔE (eV)
1	C6-C7-Si8-C9 -58°; S13-C14-O15-H39 47°	0.000
2	C6-C7-Si8-C9 -57°; S13-C14-O15-H39 -62°	0.019
3	C6-C7-Si8-C9 180°; S13-C14-O15-H39 -79°	0.087
4	C6-C7-Si8-C9 -55°; S13-C14-O15-H39 31°	0.111
5	C6-C7-Si8-C9 -174°; S13-C14-O15-H39 -69°	0.116

C[C@H]1C[C@H]2[C@@H](O)S[C@H]2C[C@@H]([Si](C)(C)C)C1

conformer	shape	ΔE (eV)
1	C4-C5-O6-H24 60°; C9-C10-Si11-C12 61°	0.000
2	C4-C5-O6-H24 164°; C9-C10-Si11-C12 -61°	0.038
3	C4-C5-O6-H24 -175°; C9-C10-Si11-C12 -62°	0.085
4	C4-C5-O6-H24 -97°; C9-C10-Si11-C12 178°	0.123

CC#CCN(C)C(=O)CCC(=O)O

conformer	shape	ΔE (eV)
1	C3-C4-N5-C6 -82°; C4-N5-C7-O8 -172°; N5-C7-C9-C10 -172°; C7-C9-C10-C11 -79°; C9-C10-C11-O12 -112°; hydrogen bond O13-H···O8 1.74 Å	0.000
2	C3-C4-N5-C6 -81°; C4-N5-C7-O8 -168°; N5-C7-C9-C10 176°; C7-C9-C10-C11 77°; C9-C10-C11-O12 110°; hydrogen bond O13-H···O8 1.75 Å	0.003
3	C3-C4-N5-C6 -66°; C4-N5-C7-O8 -5°; N5-C7-C9-C10 -173°; C7-C9-C10-C11 67°; C9-C10-C11-O12 22°	0.018
4	C3-C4-N5-C6 -66°; C4-N5-C7-O8 7°; N5-C7-C9-C10 -175°; C7-C9-C10-C11 -77°; C9-C10-C11-O12 -111°; hydrogen bond O13-H···O8 1.75 Å	0.019
5	C3-C4-N5-C6 69°; C4-N5-C7-O8 -5°; N5-C7-C9-C10 171°; C7-C9-C10-C11 79°; C9-C10-C11-O12 112°; hydrogen bond O13-H···O8 1.74 Å	0.020

CCOB(O)/C(=N\O)n1cccc1

conformer	shape	ΔE (eV)
1	C1-C2-O3-B4 -128°; C2-O3-B4-O5 -177°; O3-B4-O5-H19 176°; O3-B4-C6-N7 -105°; C6-N7-O8-H20 180°	0.000
2	C1-C2-O3-B4 -161°; C2-O3-B4-O5 -177°; O3-B4-O5-H19 179°; O3-B4-C6-N7 -89°; C6-N7-O8-H20 -180°	0.006
3	C1-C2-O3-B4 139°; C2-O3-B4-O5 -169°; O3-B4-O5-H19 2°; O3-B4-C6-N7 -131°; C6-N7-O8-H20 -19°; hydrogen bond O8-H···O5 1.96 Å	0.157
4	C1-C2-O3-B4 -180°; C2-O3-B4-O5 -1°; O3-B4-O5-H19 2°; O3-B4-C6-N7 -162°; C6-N7-O8-H20 -6°; hydrogen bond O8-H···O5 1.81 Å	0.245

C#C/C=C/O[C@H](C#N)C=C

conformer	shape	ΔE (eV)
1	C3-C4-O5-C6 5°; C4-O5-C6-C7 -73°; O5-C6-C9-C10 125°	0.000
2	C3-C4-O5-C6 4°; C4-O5-C6-C7 -72°; O5-C6-C9-C10 -124°	0.023
3	C3-C4-O5-C6 4°; C4-O5-C6-C7 -72°; O5-C6-C9-C10 -3°	0.030
4	C3-C4-O5-C6 -178°; C4-O5-C6-C7 63°; O5-C6-C9-C10 126°	0.035
5	C3-C4-O5-C6 -8°; C4-O5-C6-C7 -155°; O5-C6-C9-C10 2°	0.070